**Heats of reaction (calculated, isolated molecules, 298.15 K, ±0.03 eV)**

| reaction | type | reaction enthalpy (eV) | ΔG (eV) | log10 K |
| --- | --- | --- | --- | --- |
| NC(=O)c1nc(-c2ccccc2)co1 + methane, C = Cc1nc(-c2ccccc2)co1 + formamide, NC=O | exchange of groups with methane | 0.189 | 0.075 | -1.3 |
| NC(=O)c1nc(-c2ccccc2)co1 + water, O = ammonia, N + O=C(O)c1nc(-c2ccccc2)co1 | hydrolysis of the C(=O)-N bond | 0.221 | 0.243 | -4.1 |